**Computed conformers (gas phase, atoms numbered as in the SMILES, hydrogens last, machine-learned potential, ±0.1 kcal/mol)**

**COC(=O)[C@@H]1CCC[C@@H]1C(C)(C)C**

conformer: shape, energy above the lowest (kcal/mol)
1: C1-O2-C3-O4 1°; O2-C3-C5-C6 -136°; C8-C9-C10-C11 -59°, 0.00
2: C1-O2-C3-O4 -2°; O2-C3-C5-C6 46°; C8-C9-C10-C11 -57°, 0.56

**COC(=O)[C@@H]1CCC[C@H]1C(C)(C)C**

1: C1-O2-C3-O4 0°; O2-C3-C5-C6 -100°; C8-C9-C10-C11 -61°, 0.00
2: C1-O2-C3-O4 -1°; O2-C3-C5-C6 -95°; C8-C9-C10-C11 -179°, 0.00
3: C1-O2-C3-O4 1°; O2-C3-C5-C6 -167°; C8-C9-C10-C11 -55°, 0.38
4: C1-O2-C3-O4 0°; O2-C3-C5-C6 58°; C8-C9-C10-C11 -177°, 0.79

**COC(=O)[C@@H]1CCC[C@@H]1C(F)(F)F**

1: C1-O2-C3-O4 4°; O2-C3-C5-C6 -147°; C8-C9-C10-F11 -58°, 0.00
2: C1-O2-C3-O4 4°; O2-C3-C5-C6 -160°; C8-C9-C10-F11 60°, 0.91
3: C1-O2-C3-O4 -3°; O2-C3-C5-C6 45°; C8-C9-C10-F11 179°, 1.38
4: C1-O2-C3-O4 -4°; O2-C3-C5-C6 26°; C8-C9-C10-F11 62°, 1.71

**COC(=O)[C@@H]1CCC[C@@H]1C(N)=O**

1: C1-O2-C3-O4 1°; O2-C3-C5-C6 -29°; C8-C9-C10-N11 159°; C9-C10-N11-H24 171°; hydrogen bond N11-H···O4 2.13 Å, 0.00
2: C1-O2-C3-O4 -2°; O2-C3-C5-C6 -30°; C8-C9-C10-N11 97°; C9-C10-N11-H24 22°, 0.75
3: C1-O2-C3-O4 3°; O2-C3-C5-C6 -98°; C8-C9-C10-N11 38°; C9-C10-N11-H24 -18°, 0.83
4: C1-O2-C3-O4 -2°; O2-C3-C5-C6 178°; C8-C9-C10-N11 162°; C9-C10-N11-H24 171°, 1.08
5: C1-O2-C3-O4 0°; O2-C3-C5-C6 -95°; C8-C9-C10-N11 -44°; C9-C10-N11-H24 -18°; hydrogen bond N11-H···O4 2.09 Å, 1.17

**COC(=O)[C@@H]1CCC[C@H]1C(N)=O**

1: C1-O2-C3-O4 1°; O2-C3-C5-C6 -36°; C8-C9-C10-N11 -166°; C9-C10-N11-H24 -9°; hydrogen bond N11-H···O4 2.12 Å, 0.00
2: C1-O2-C3-O4 0°; O2-C3-C5-C6 -54°; C8-C9-C10-N11 -159°; C9-C10-N11-H24 -172°; hydrogen bond N11-H···O4 2.16 Å, 0.50
3: C1-O2-C3-O4 1°; O2-C3-C5-C6 -174°; C8-C9-C10-N11 -171°; C9-C10-N11-H24 -13°, 1.54
4: C1-O2-C3-O4 0°; O2-C3-C5-C6 -63°; C8-C9-C10-N11 -99°; C9-C10-N11-H24 -177°, 2.02

**COC(=O)[C@@H]1CCC[C@@H]1CN**

1: C1-O2-C3-O4 2°; O2-C3-C5-C6 -150°; C8-C9-C10-N11 179°; C9-C10-N11-H25 -58°, 0.00
2: C1-O2-C3-O4 -1°; O2-C3-C5-C6 28°; C8-C9-C10-N11 -179°; C9-C10-N11-H25 -167°, 0.01
3: C1-O2-C3-O4 1°; O2-C3-C5-C6 -152°; C8-C9-C10-N11 -56°; C9-C10-N11-H25 -78°; hydrogen bond N11-H···O4 2.20 Å, 0.18
4: C1-O2-C3-O4 -1°; O2-C3-C5-C6 38°; C8-C9-C10-N11 180°; C9-C10-N11-H25 -56°, 0.90
5: C1-O2-C3-O4 2°; O2-C3-C5-C6 -150°; C8-C9-C10-N11 64°; C9-C10-N11-H25 -59°, 1.14